Bond lengths and angles, computed (gas phase, atoms numbered as in the SMILES, hydrogens last):

CC(C)/C=C(/O)Cc1ccccc1

bond	length (Å)
C1-C2	1.529
C2-C3	1.527
C2-C4	1.500
C4=C5	1.336
C5-O6	1.374
C5-C7	1.500
C7-C8	1.510
C8:C9	1.393
C9:C10	1.391
C10:C11	1.390
C11:C12	1.391
C12:C13	1.390
C13:C8	1.395

angle	value (degrees)
C1-C2-C3	110.5
C1-C2-C4	110.5
C3-C2-C4	110.5
C2-C4-C5	126.6
C4-C5-O6	122.9
C4-C5-C7	127.0
O6-C5-C7	110.1
C5-C7-C8	111.6
C7-C8-C9	120.5
C7-C8-C13	120.7
C9-C8-C13	118.8
C8-C9-C10	120.8
C9-C10-C11	120.0
C10-C11-C12	119.6

CC(C)/C=C(/O)Cc1ccco1

bond	length (Å)
C1-C2	1.527
C2-C3	1.528
C2-C4	1.500
C4=C5	1.335
C5-O6	1.373
C5-C7	1.501
C7-C8	1.488
C8:C9	1.356
C9:C10	1.433
C10:C11	1.353
C11:O12	1.362
O12:C8	1.364

angle	value (degrees)
C1-C2-C3	110.5
C1-C2-C4	110.6
C3-C2-C4	110.3
C2-C4-C5	126.7
C4-C5-O6	123.3
C4-C5-C7	126.8
O6-C5-C7	109.9
C5-C7-C8	112.4
C7-C8-C9	133.7
C7-C8-O12	116.2
C9-C8-O12	110.1
C8-C9-C10	106.4
C9-C10-C11	106.0
C10-C11-O12	110.6